Calculated proton affinities of CC(=O)c1cnc(C2CC2)cn1 (isolated molecules, 298.15 K, ±0.5 kcal/mol):

ion formed: atom | proton affinity (kcal/mol)
- CC(=O)c1cnc(C2CC2)c[nH+]1: N | 217.5
- CC(=O)c1c[nH+]c(C2CC2)cn1: N | 214.3
- CC(=[OH+])c1cnc(C2CC2)cn1: O | 209.5